## Calculated electron affinities of radicals (gas phase, 298.15 K, from a machine-learned potential, ±1.8 kJ/mol)

radical: anion | electron affinity (kJ/mol)
- OCC1CCC[N]1: OCC1CCC[N-]1 | 114.4
- [O]CC1CCCN1: [O-]CC1CCCN1 | 207.0
- [O]CC1CCCCc2ncnnc21: [O-]CC1CCCCc2ncnnc21 | 226.9